**Geometry (computed, gas phase, Å, at the energy minimum)**

**COCCC(=S)CF, C5H9FOS**

Rotational constants (GHz): 1.872, 1.391, 0.934

17
COCCC(=S)CF
C -0.999 -1.294 -1.610
C -0.481 0.983 0.251
H -1.556 0.914 0.099
H 1.345 0.845 -0.898
C -0.099 0.131 1.423
C 1.362 0.100 1.778
H 1.849 -0.665 1.170
H -1.717 -1.212 -0.790
C 0.297 0.575 -1.005
H -1.382 -0.747 -2.477
H -0.113 1.114 -1.866
O 0.278 -0.815 -1.240
H 1.500 -0.121 2.832
H -0.881 -2.341 -1.871
F 1.969 1.317 1.498
H -0.231 2.024 0.471
S -1.140 -0.807 2.235

**CC(C)(O)CCN, C5H13NO**

Rotational constants (GHz): 3.997, 1.790, 1.728

20
CC(C)(O)CCN
C -0.720 -0.095 -0.673
H -0.690 0.433 -1.629
C 0.718 -0.322 -0.187
H 2.443 0.796 0.433
H -2.589 0.846 -0.214
H 1.003 -1.983 -1.525
H 0.926 1.471 1.015
H -1.197 1.668 0.467
H -2.279 -0.861 1.446
N -1.749 -0.006 1.565
H -1.161 -1.078 -0.866
C -1.622 0.683 0.273
H 2.498 -1.289 -0.888
H -2.262 0.564 2.223
H 1.602 -0.437 -2.157
O 0.728 -1.181 0.949
H 1.392 1.687 -0.681
C 1.407 0.994 0.162
C 1.503 -1.051 -1.262
H 0.049 -0.838 1.549

**CN([C@H]1CCCC[C@H]2CC[C@H]2C1)[C@]12CCN[C@H]1COC2, C17H30N2O**

Rotational constants (GHz): 0.651, 0.202, 0.184

50
CN([C@H]1CCCC[C@H]2CC[C@H]2C1)[C@]12CCN[C@H]1COC2
C 1.125 -0.171 2.879
C 0.034 0.273 0.583
H -3.782 1.805 -2.619
H -2.958 3.139 -3.478
H -0.879 -0.716 2.286
H 0.470 -1.746 4.182
C -1.073 1.433 -1.362
H -0.637 1.009 2.447
H 0.119 3.514 -0.029
H 0.413 -0.758 -1.242
H -0.248 -1.804 -0.010
C -2.813 2.274 -2.837
N -1.156 0.923 0.015
C -0.169 0.090 2.091
C 2.360 -2.542 -0.927
H 2.807 -4.439 0.228
H -3.221 0.695 -0.221
C -2.391 0.201 0.281
C 0.261 2.126 -1.671
C 2.087 -3.629 0.131
H 0.100 -2.696 1.959
H 2.204 -1.701 3.932
H -2.223 -0.235 -2.208
H 1.177 0.520 3.722
H -2.607 0.209 1.347
H 0.799 4.237 -1.505
C -1.464 0.491 -2.520
H 3.422 -2.452 -1.151
H -1.697 4.596 -1.131
C 0.467 -0.992 -0.177
H 0.346 2.191 -2.756
H 1.993 0.055 2.257
C 1.242 -1.593 3.423
H -2.767 2.657 -0.696
H 1.090 -4.056 0.021
N -1.267 3.836 -1.638
H -0.619 -0.043 -2.950
C 1.118 -2.675 2.358
H 1.805 -2.601 -1.863
C 1.892 -1.467 0.087
C 2.099 -2.531 1.216
C 0.068 3.524 -1.125
C -2.081 2.616 -1.544
H 3.112 -2.421 1.615
H 1.274 -3.653 2.823
O -1.982 1.345 -3.525
H -2.382 -0.844 -0.055
H 2.548 -0.596 0.155
H 1.135 1.607 -1.289
H 0.848 0.994 0.493

**CN([C@H]1CCCC[C@H]2CC[C@@H]2C1)[C@]12CCN[C@@H]1COC2, C17H30N2O**

Rotational constants (GHz): 0.589, 0.242, 0.206

50
CN([C@H]1CCCC[C@H]2CC[C@@H]2C1)[C@]12CCN[C@@H]1COC2
H -3.327 -1.932 -0.405
H 0.602 -0.937 -3.037
H -2.258 0.310 1.206
H -1.247 -0.242 2.523
H -1.559 2.526 0.138
H -1.836 3.756 1.343
H -2.006 2.055 2.835
H 0.983 2.206 -0.693
H -0.269 1.994 2.791
H 0.100 4.395 0.078
O 1.498 -2.346 -1.774
N -0.599 -1.356 0.159
C -0.121 -2.444 0.990
H -0.345 -2.200 2.028
C -1.276 0.440 1.668
C -0.240 -0.015 0.641
H -2.251 0.003 -1.255
C -2.883 -2.099 -1.384
H 3.375 1.092 -0.250
H 3.074 3.526 -0.777
C -0.755 -2.864 -1.869
C 0.214 3.573 0.791
H 0.771 -3.998 -0.750
H 0.866 -4.172 -2.511
H 1.784 1.877 2.224
C 0.618 -3.490 -1.698
H 1.834 -0.526 0.483
H -0.671 -3.348 0.744
H -3.687 -2.221 -2.111
H 1.294 -0.327 -1.521
C 1.210 0.080 1.144
C 0.732 -1.142 -1.968
C -1.155 2.950 1.063
C -0.601 -1.457 -1.304
H -0.849 -2.701 -2.953
H 0.581 4.020 1.721
C 3.207 1.737 0.614
H -0.330 0.646 -0.224
H -2.415 -4.054 -1.891
H 1.279 -0.388 2.129
C 2.731 3.138 0.180
C 1.798 1.492 1.202
H 2.926 3.879 0.957
H 4.062 1.665 1.283
N -2.017 -3.323 -1.319
C 1.277 2.624 0.276
C -1.955 -0.912 -1.764
C -1.158 1.879 2.170
H 0.956 -2.638 0.918
H -1.962 -0.731 -2.840